# Conformers (computed, gas phase, atoms numbered as in the SMILES, hydrogens last, from a machine-learned potential, ±0.1 kcal/mol)

## C1CC[C@@H]2CSN[C@H]2OC1

conformer	shape	relative energy (kcal/mol)
1	differs in other angles	0.00
2	differs in other angles	2.06
3	differs in other angles	5.67

## COC(=O)/C=C/c1ccccc1

conformer	shape	relative energy (kcal/mol)
1	C1-O2-C3-O4 0°; O2-C3-C5-C6 -180°; C5-C6-C7-C8 177°	0.00
2	C1-O2-C3-O4 1°; O2-C3-C5-C6 2°; C5-C6-C7-C8 -179°	0.67